Relaxed molecules: computed positions (Å); atoms in the order of the SMILES, hydrogens last

# N#Cc1ccc(C=O)cc1

N1: at (1.074, -3.255, -2.381)
C2: at (0.778, -2.352, -1.721)
C3: at (0.408, -1.232, -0.902)
C4: at (-0.439, -0.251, -1.418)
C5: at (-0.791, 0.828, -0.619)
C6: at (-0.303, 0.926, 0.681)
C7: at (-0.694, 2.083, 1.519)
O8: at (-0.332, 2.240, 2.661)
C9: at (0.545, -0.058, 1.193)
C10: at (0.902, -1.137, 0.405)
H11: at (-0.812, -0.341, -2.427)
H12: at (-1.448, 1.596, -1.005)
H13: at (-1.355, 2.818, 1.026)
H14: at (0.909, 0.043, 2.205)
H15: at (1.558, -1.908, 0.783)

Double bond: C7=O8
Triple bond: N1#C2
Aromatic bonds: C3:C4, C3:C10, C4:C5, C5:C6, C6:C9, C9:C10

Angles: N1–C2–C3 180°, C2–C3–C4 120°, C2–C3–C10 120°, C4–C3–C10 121°, C3–C4–C5 119°, C4–C5–C6 120°, C5–C6–C7 119°, C5–C6–C9 120°, C7–C6–C9 120°, C6–C7–O8 124°, C6–C9–C10 120°, C3–C10–C9 120°

# C[Si](C)(C)[C@@H](N)C(=O)NCCC(=O)O

C1: at (-1.284, -3.129, -0.709)
Si2: at (-1.253, -1.391, -1.366)
C3: at (-2.584, -0.344, -0.586)
C4: at (-1.446, -1.387, -3.228)
C5: at (0.445, -0.614, -0.963)
N6: at (0.678, 0.599, -1.756)
C7: at (0.454, -0.327, 0.520)
O8: at (0.531, -1.231, 1.348)
N9: at (0.314, 0.970, 0.864)
C10: at (0.277, 1.376, 2.249)
C11: at (1.669, 1.520, 2.839)
C12: at (2.436, 2.635, 2.190)
O13: at (1.998, 3.409, 1.376)
O14: at (3.710, 2.694, 2.627)
H15: at (-0.556, -3.759, -1.221)
H16: at (-2.270, -3.579, -0.843)
H17: at (-1.040, -3.128, 0.353)
H18: at (-2.503, 0.694, -0.909)
H19: at (-2.505, -0.366, 0.501)
H20: at (-3.576, -0.708, -0.860)
H21: at (-0.621, -1.907, -3.718)
H22: at (-2.368, -1.902, -3.505)
H23: at (-1.508, -0.377, -3.638)
H24: at (1.197, -1.396, -1.117)
H25: at (0.386, 0.472, -2.714)
H26: at (1.663, 0.833, -1.779)
H27: at (0.310, 1.650, 0.122)
H28: at (-0.266, 0.616, 2.808)
H29: at (-0.258, 2.320, 2.314)
H30: at (1.625, 1.727, 3.911)
H31: at (2.229, 0.592, 2.722)
H32: at (4.119, 3.441, 2.173)

Double bonds: C7=O8, C12=O13

Angles: C1–Si2–C3 111°, C1–Si2–C4 111°, C1–Si2–C5 109°, C3–Si2–C4 110°, C3–Si2–C5 109°, C4–Si2–C5 107°, Si2–C5–N6 111°, Si2–C5–C7 107°, N6–C5–C7 112°, C5–C7–O8 121°, C5–C7–N9 116°, O8–C7–N9 123°, C7–N9–C10 121°, N9–C10–C11 112°, C10–C11–C12 112°, C11–C12–O13 126°, C11–C12–O14 112°, O13–C12–O14 122°

C5 [C@@H]: H24, N6, C7 clockwise seen from Si2

# C[Si](C)(C)[C@@H]1C=CCC[C@H]1[N+](=O)[O-]

C1: at (1.480, -0.308, 2.389)
Si2: at (1.275, 0.558, 0.749)
C3: at (0.454, 2.217, 0.991)
C4: at (2.948, 0.776, -0.052)
C5: at (0.196, -0.491, -0.415)
C6: at (0.111, 0.153, -1.772)
C7: at (-1.016, 0.309, -2.472)
C8: at (-2.339, -0.234, -2.023)
C9: at (-2.156, -1.286, -0.937)
C10: at (-1.211, -0.737, 0.124)
N11: at (-1.180, -1.716, 1.264)
O12: at (-1.821, -1.431, 2.266)
O13: at (-0.550, -2.751, 1.110)
H14: at (0.537, -0.401, 2.930)
H15: at (1.891, -1.310, 2.261)
H16: at (2.166, 0.258, 3.020)
H17: at (1.099, 2.884, 1.564)
H18: at (0.242, 2.697, 0.034)
H19: at (-0.487, 2.124, 1.538)
H20: at (2.894, 1.368, -0.965)
H21: at (3.399, -0.187, -0.299)
H22: at (3.625, 1.290, 0.633)
H23: at (0.692, -1.464, -0.514)
H24: at (1.038, 0.530, -2.190)
H25: at (-0.979, 0.828, -3.422)
H26: at (-2.861, -0.677, -2.873)
H27: at (-2.979, 0.575, -1.661)
H28: at (-3.112, -1.548, -0.483)
H29: at (-1.714, -2.190, -1.357)
H30: at (-1.640, 0.163, 0.563)

Double bonds: C6=C7, N11=O12

Angles: C1–Si2–C3 110°, C1–Si2–C4 109°, C1–Si2–C5 110°, C3–Si2–C4 110°, C3–Si2–C5 109°, C4–Si2–C5 108°, Si2–C5–C6 110°, Si2–C5–C10 113°, C6–C5–C10 110°, C5–C6–C7 125°, C6–C7–C8 123°, C7–C8–C9 111°, C8–C9–C10 109°, C5–C10–C9 113°, C5–C10–N11 111°, C9–C10–N11 108°, C10–N11–O12 117°, C10–N11–O13 118°, O12–N11–O13 125°

# N#CC/C=C\[SiH3]

N1: at (-0.986, -2.921, 1.817)
C2: at (-0.777, -1.807, 1.589)
C3: at (-0.487, -0.402, 1.293)
C4: at (0.844, -0.253, 0.605)
C5: at (1.054, 0.349, -0.571)
Si6: at (-0.169, 1.136, -1.732)
H7: at (-0.481, 0.140, 2.240)
H8: at (-1.298, 0.001, 0.689)
H9: at (1.680, -0.680, 1.147)
H10: at (2.089, 0.373, -0.902)
H11: at (-0.029, 0.523, -3.064)
H12: at (-1.558, 0.964, -1.265)
H13: at (0.120, 2.578, -1.845)

Double bond: C4=C5
Triple bond: N1#C2

Angles: N1–C2–C3 179°, C2–C3–C4 111°, C3–C4–C5 126°, C4–C5–Si6 129°

C4=C5 Z: C3 and Si6 on the same side

# CC#CN[C@@H](CF)C(=O)O

C1: at (-0.775, -3.405, -1.320)
C2: at (-0.223, -2.073, -1.086)
C3: at (0.258, -0.979, -0.916)
N4: at (0.731, 0.279, -0.754)
C5: at (-0.026, 1.153, 0.117)
C6: at (-0.289, 0.590, 1.505)
F7: at (0.912, 0.464, 2.183)
C8: at (0.730, 2.458, 0.240)
O9: at (1.863, 2.633, -0.110)
O10: at (-0.026, 3.401, 0.828)
H11: at (-1.553, -3.383, -2.080)
H12: at (0.008, -4.079, -1.662)
H13: at (-1.199, -3.824, -0.408)
H14: at (1.728, 0.356, -0.609)
H15: at (-0.998, 1.361, -0.337)
H16: at (-0.735, -0.399, 1.420)
H17: at (-0.934, 1.256, 2.076)
H18: at (0.528, 4.187, 0.915)

Double bond: C8=O9
Triple bond: C2#C3

Angles: C1–C2–C3 178°, C2–C3–N4 177°, C3–N4–C5 117°, N4–C5–C6 115°, N4–C5–C8 108°, C6–C5–C8 109°, C5–C6–F7 109°, C5–C8–O9 125°, C5–C8–O10 111°, O9–C8–O10 124°

C5 [C@@H]: H15, C6, C8 clockwise seen from N4

# CS(=O)(=O)/C=C\OCCCl

C1: at (1.014, -0.862, -2.346)
S2: at (-0.503, -0.021, -2.031)
O3: at (-1.333, -0.897, -1.255)
O4: at (-0.987, 0.518, -3.267)
C5: at (-0.052, 1.354, -1.039)
C6: at (0.406, 1.223, 0.207)
O7: at (0.736, 0.024, 0.725)
C8: at (0.397, -0.145, 2.101)
C9: at (-1.072, -0.489, 2.212)
Cl10: at (-1.469, -0.745, 3.928)
H11: at (1.676, -0.200, -2.898)
H12: at (0.754, -1.730, -2.948)
H13: at (1.446, -1.166, -1.397)
H14: at (-0.227, 2.323, -1.481)
H15: at (0.572, 2.083, 0.851)
H16: at (1.013, -0.959, 2.471)
H17: at (0.628, 0.763, 2.662)
H18: at (-1.303, -1.395, 1.663)
H19: at (-1.697, 0.319, 1.842)

Double bonds: S2=O3, S2=O4, C5=C6

Angles: C1–S2–O3 108°, C1–S2–O4 108°, C1–S2–C5 105°, O3–S2–O4 120°, O3–S2–C5 109°, O4–S2–C5 106°, S2–C5–C6 123°, C5–C6–O7 122°, C6–O7–C8 115°, O7–C8–C9 109°, C8–C9–Cl10 109°

C5=C6 Z: S2 and O7 on the same side

# NCCC(O)(O)c1ccc([N+](=O)[O-])cc1

N1: at (1.955, -3.340, 0.033)
C2: at (1.707, -2.536, 1.241)
C3: at (0.632, -1.492, 0.977)
C4: at (1.033, -0.469, -0.090)
O5: at (1.256, -1.065, -1.332)
O6: at (2.220, 0.138, 0.392)
C7: at (-0.063, 0.568, -0.263)
C8: at (-0.146, 1.641, 0.624)
C9: at (-1.164, 2.577, 0.508)
C10: at (-2.095, 2.417, -0.507)
N11: at (-3.172, 3.404, -0.641)
O12: at (-3.179, 4.347, 0.139)
O13: at (-3.998, 3.227, -1.525)
C14: at (-2.042, 1.360, -1.401)
C15: at (-1.015, 0.433, -1.272)
H16: at (2.803, -3.881, 0.133)
H17: at (1.202, -3.999, -0.112)
H18: at (1.413, -3.146, 2.100)
H19: at (2.634, -2.027, 1.495)
H20: at (0.419, -0.956, 1.902)
H21: at (-0.296, -1.968, 0.654)
H22: at (1.686, -1.923, -1.147)
H23: at (2.582, 0.641, -0.343)
H24: at (0.599, 1.747, 1.399)
H25: at (-1.245, 3.417, 1.178)
H26: at (-2.786, 1.278, -2.177)
H27: at (-0.938, -0.394, -1.960)

Double bond: N11=O12
Aromatic bonds: C7:C8, C7:C15, C8:C9, C9:C10, C10:C14, C14:C15

Angles: N1–C2–C3 111°, C2–C3–C4 113°, C3–C4–O5 112°, C3–C4–O6 106°, C3–C4–C7 110°, O5–C4–O6 111°, O5–C4–C7 108°, O6–C4–C7 111°, C4–C7–C8 120°, C4–C7–C15 121°, C8–C7–C15 120°, C7–C8–C9 121°, C8–C9–C10 118°, C9–C10–N11 119°, C9–C10–C14 122°, N11–C10–C14 119°, C10–N11–O12 118°, C10–N11–O13 118°, O12–N11–O13 125°, C10–C14–C15 119°, C7–C15–C14 120°

# C=C/C=C(/O)CC(C)=O

C1: at (2.673, -0.264, 2.138)
C2: at (1.807, -0.240, 1.115)
C3: at (1.217, 0.976, 0.596)
C4: at (0.336, 1.060, -0.415)
O5: at (-0.098, 2.283, -0.817)
C6: at (-0.220, -0.097, -1.200)
C7: at (-1.736, -0.087, -1.110)
C8: at (-2.403, -1.240, -0.425)
O9: at (-2.358, 0.858, -1.556)
H10: at (2.978, 0.647, 2.635)
H11: at (3.089, -1.193, 2.497)
H12: at (1.537, -1.182, 0.654)
H13: at (1.515, 1.911, 1.054)
H14: at (-0.923, 2.167, -1.310)
H15: at (0.188, -1.040, -0.850)
H16: at (0.045, 0.034, -2.251)
H17: at (-2.148, -2.168, -0.938)
H18: at (-2.017, -1.321, 0.591)
H19: at (-3.479, -1.102, -0.409)

Double bonds: C1=C2, C3=C4, C7=O9

Angles: C1–C2–C3 123°, C2–C3–C4 126°, C3–C4–O5 119°, C3–C4–C6 126°, O5–C4–C6 115°, C4–C6–C7 109°, C6–C7–C8 118°, C6–C7–O9 120°, C8–C7–O9 123°

C3=C4 E: C2 and O5 on opposite sides